A distorted molecule: computed positions (Å) and forces (eV/Å, ±0.009); atoms in the order of the SMILES, hydrogens last

## COS(=O)(=O)c1cccc(C(F)(F)F)c1

Energy above the relaxed shape: 9.526 eV

22
positions, forces
C 1.182 2.666 -1.290 -0.143 0.437 1.266
O 2.235 1.461 -1.337 -3.683 5.082 0.003
S 2.120 0.806 0.047 5.606 -15.945 -14.615
O 2.240 1.455 1.131 -0.974 10.424 14.326
O 3.304 -0.053 -0.196 -1.711 0.091 0.672
C 0.814 -0.477 -0.045 -0.755 2.958 -1.936
C 0.602 -1.336 -1.107 9.615 2.820 -0.038
C -0.431 -2.155 -0.970 15.595 -9.134 -17.785
C -1.340 -1.841 -0.386 -22.397 1.607 15.374
C -1.347 -0.896 0.713 -4.274 -5.171 -1.864
C -2.414 -0.735 1.698 -2.037 5.901 -3.192
F -1.978 -0.141 2.807 -0.693 -2.108 0.460
F -3.157 0.437 1.098 0.888 -0.922 0.619
F -3.403 -1.567 1.672 0.587 -1.620 1.827
C -0.305 -0.204 0.709 6.414 6.961 4.963
H 0.210 2.163 -1.295 0.177 0.201 -0.216
H 1.185 3.370 -0.312 0.733 -2.025 -2.066
H 1.293 3.316 -2.158 0.365 -0.563 0.034
H 1.663 -1.380 -1.752 -3.346 -0.522 1.110
H -0.401 -2.940 -1.956 -0.639 1.487 3.133
H -2.240 -2.620 -0.271 1.513 1.897 -0.698
H -0.102 0.660 1.496 -0.841 -1.855 -1.382